Geometry, calculated (gas phase, Å, at the energy minimum)

N[C@@H]1COCC[C@H]1/C=N/O, C6H12N2O2

Rotational constants (GHz): 2.465, 0.842, 0.673

22
N[C@@H]1COCC[C@H]1/C=N/O C6H12N2O2
H -2.335 -0.577 0.588
C 0.326 -1.139 -1.126
C 0.369 -0.444 0.240
H 0.092 1.693 1.875
C -0.641 0.697 0.266
N -0.771 1.233 1.616
H 3.578 2.260 1.050
C -1.096 -1.547 -1.463
H 2.543 -0.805 0.609
O -1.966 -0.431 -1.443
H -2.731 0.960 -0.204
H -1.159 -1.966 -2.465
C -1.999 0.154 -0.158
H -1.450 -2.301 -0.747
N 2.091 1.186 0.711
H 0.062 -1.167 1.006
H 0.974 -2.018 -1.127
H -1.495 1.940 1.636
H 0.692 -0.454 -1.893
O 3.469 1.312 0.951
H -0.327 1.447 -0.471
C 1.775 -0.036 0.549

N[C@@H]1COCC[C@H]1/C=N\O, C6H12N2O2

Rotational constants (GHz): 2.317, 0.929, 0.751

22
N[C@@H]1COCC[C@H]1/C=N\O C6H12N2O2
N -1.010 2.694 0.328
H 0.421 -1.915 1.204
C -0.616 1.761 -0.449
H -1.364 -0.778 -0.973
C 1.877 -1.117 -0.800
N -1.858 -0.577 1.028
C -0.848 -0.681 -0.014
H -2.502 0.175 0.818
H 2.615 -1.385 -1.553
H 1.968 1.008 -1.121
O 0.928 -2.166 -0.783
C 0.124 0.512 -0.096
H -0.965 3.240 2.104
C -0.053 -1.958 0.212
H -0.721 -2.816 0.188
H -1.418 -0.323 1.905
H -0.890 1.927 -1.486
O -0.653 2.445 1.666
H 0.788 0.162 -2.122
H 2.381 -1.060 0.174
H 0.576 0.637 0.890
C 1.220 0.213 -1.120

CC[C@@H]1CC(=O)N(SC)C1, C7H13NOS

Rotational constants (GHz): 2.463, 0.626, 0.550

23
CC[C@@H]1CC(=O)N(SC)C1 C7H13NOS
C 0.049 -2.172 0.173
C -0.659 -0.003 -0.964
C 1.134 0.115 0.617
H 0.664 0.017 1.601
H -1.248 3.573 0.636
H 0.871 -3.969 1.067
H -2.626 2.529 0.156
C 0.494 -0.836 -0.395
C 0.816 1.506 0.102
H -0.487 -2.730 -0.599
H 1.210 -1.009 -1.203
S -0.937 2.684 -1.566
H 1.726 -2.495 1.508
H 1.941 -3.189 -0.097
H -1.567 -0.124 -0.363
H -2.450 4.153 -0.535
N -0.156 1.365 -0.870
C -1.911 3.279 -0.174
O 1.278 2.555 0.486
H -0.667 -1.990 0.979
C 1.212 -3.005 0.693
H -0.894 -0.250 -1.997
H 2.206 -0.004 0.746

N#CN1CCC(C2CC2)CC1, C9H14N2

Rotational constants (GHz): 3.581, 0.537, 0.488

25
N#CN1CCC(C2CC2)CC1 C9H14N2
H 0.638 -1.213 1.660
H -0.242 1.226 -1.754
C -1.446 -0.985 1.214
H 0.461 -0.923 -0.779
H 3.887 -0.159 0.470
H 2.296 -0.043 -2.190
H -2.666 1.162 -1.090
C -1.951 0.418 -0.746
C 2.710 0.449 -1.322
H 3.371 1.273 -1.539
N -2.331 0.024 0.617
H -2.013 -0.450 -1.416
C -0.026 -0.450 1.251
H 1.956 1.420 0.508
C -3.641 -0.189 0.803
C 3.018 -0.407 -0.121
C -0.538 0.970 -0.735
N -4.778 -0.342 0.987
H 2.807 -1.464 -0.196
H -1.814 -1.204 2.213
H 0.011 0.415 1.919
C 0.449 -0.031 -0.138
C 1.845 0.528 -0.098
H -0.518 1.888 -0.144
H -1.485 -1.911 0.625

O=C(/C=C(/O)Oc1ccccc1)COC(F)(F)F, C11H9F3O4

Rotational constants (GHz): 0.617, 0.293, 0.246

27
O=C(/C=C(/O)Oc1ccccc1)COC(F)(F)F C11H9F3O4
C -2.219 -0.120 -0.483
H 1.167 2.685 0.583
O -0.417 2.691 1.945
H -0.246 3.674 0.191
F 0.522 0.715 2.372
H 3.236 -2.746 -0.943
C -0.333 -1.363 -1.220
H -3.614 -1.355 -0.625
H 1.876 -2.400 1.096
C 1.468 -2.165 0.123
C 2.230 -2.362 -1.022
F 1.529 2.498 3.005
C -0.452 1.602 -0.289
H -0.425 -1.511 0.919
O 0.176 1.357 -1.305
C 0.080 2.720 0.600
O -3.470 -0.502 -0.203
O -1.651 -0.930 -1.387
C 0.318 1.969 2.799
C 0.171 -1.670 0.032
C 1.692 -2.060 -2.270
F -0.315 1.919 3.956
C -1.699 0.977 0.105
H -0.027 -1.288 -3.329
C 0.404 -1.555 -2.376
H -2.286 1.427 0.890
H 2.281 -2.206 -3.164

O=C(/C=C(\O)Oc1ccccc1)COC(F)(F)F, C11H9F3O4

Rotational constants (GHz): 1.289, 0.134, 0.128

27
O=C(/C=C(\O)Oc1ccccc1)COC(F)(F)F C11H9F3O4
H 1.321 -1.613 2.908
C -0.365 -0.424 -1.115
O -2.456 0.646 -1.155
C 1.967 1.320 4.501
H -1.777 0.910 0.106
C 1.803 -0.049 4.322
F -2.279 -2.455 -5.049
F -0.137 -2.674 -5.155
H -2.916 -1.093 -3.023
H -2.066 0.292 -3.740
H 0.363 -1.045 -1.602
H 1.948 -0.726 5.151
O -0.982 0.828 0.777
C 1.452 -0.554 3.075
H 1.913 3.252 3.565
C -1.593 -0.082 -1.709
C 1.784 2.188 3.429
C 1.438 1.696 2.177
C -1.110 -1.838 -4.849
O -0.947 -1.451 -3.577
C -0.134 0.079 0.153
O 1.002 -0.223 0.768
H 2.238 1.710 5.471
C 1.271 0.330 2.026
C -1.961 -0.572 -3.085
F -1.069 -0.811 -5.704
H 1.293 2.357 1.335